Reaction thermochemistry (computed, isolated molecules, 298.15 K, ±2 to 4 kJ/mol):

reaction: type | heat of reaction (kJ/mol)
C#Cc1cccc2ccc(CO)cc12 ⇌ C#Cc1cccc2ccc(C=O)cc12 + [H][H] (hydrogen): loss of hydrogen from the alcohol | 57.7
C#Cc1cccc2ccc(CO)cc12 + ClCl (chlorine) ⇌ C#Cc1cccc2ccc(C(O)Cl)cc12 + Cl (hydrogen chloride): chlorination of a saturated carbon | -137.2
C#Cc1cccc2ccc(CO)cc12 + O[N+](=O)[O-] (nitric acid) ⇌ C#Cc1cc([N+](=O)[O-])cc2ccc(CO)cc12 + O (water): nitration of the aromatic ring with nitric acid | -122.8
C#Cc1cccc2ccc(CO)cc12 + [H][H] (hydrogen) ⇌ C=Cc1cccc2ccc(CO)cc12: hydrogenation of the C#C bond to C=C | -162.7
NC(CO)C(=O)NCO ⇌ NC(CO)C(=O)NC=O + [H][H] (hydrogen): loss of hydrogen from the alcohol | 44.7
NC(CO)C(=O)NCO + C (methane) ⇌ CCO (ethanol) + NCC(=O)NCO: exchange of groups with methane | 32.7
NC(CO)C(=O)NCO ⇌ C=C(N)C(=O)NCO + O (water): loss of water | 22.3
NC(CO)C(=O)NCO + ClCl (chlorine) ⇌ NC(C(=O)NCO)C(O)Cl + Cl (hydrogen chloride): chlorination of a saturated carbon | -150.8
CC(=O)NCCCBr ⇌ C=CCNC(C)=O + Br (hydrogen bromide): loss of hydrogen bromide | 79.1
CC(=O)NCCCBr + ClCl (chlorine) ⇌ CC(=O)NC(Cl)CCBr + Cl (hydrogen chloride): chlorination of a saturated carbon | -123.3
CC(=O)NCCCBr + O (water) ⇌ CC(=O)O (acetic acid) + NCCCBr: hydrolysis of the C(=O)-N bond | 27.3
CC(=O)NCCCBr + ClCl (chlorine) ⇌ O=C(CCl)NCCCBr + Cl (hydrogen chloride): chlorination of a saturated carbon | -112.8
CCc1ccc(CC)[nH]1 + O[N+](=O)[O-] (nitric acid) ⇌ CCc1cc([N+](=O)[O-])c(CC)[nH]1 + O (water): nitration of the aromatic ring with nitric acid | -140.7
CCc1ccc(CC)[nH]1 + ClCl (chlorine) ⇌ CCc1cc(Cl)c(CC)[nH]1 + Cl (hydrogen chloride): chlorination of the aromatic ring | -119.9
CCc1ccc(CC)[nH]1 + ClCl (chlorine) ⇌ CCc1ccc(C(C)Cl)[nH]1 + Cl (hydrogen chloride): chlorination of a saturated carbon | -132.5
CCc1ccc(CC)[nH]1 + C (methane) ⇌ CC (ethane) + CCc1ccc(C)[nH]1: exchange of groups with methane | 10.0
C#CCCC(S)CC=O + [H][H] (hydrogen) ⇌ C#CCCC(S)CCO: hydrogenation of the C=O bond | -75.3
C#CCCC(S)CC=O + NO (hydroxylamine) ⇌ C#CCCC(S)CC=NO + O (water): oxime formation | -54.3
C#CCCC(S)CC=O + C#N (hydrogen cyanide) ⇌ C#CCCC(S)CC(O)C#N: addition of hydrogen cyanide to the carbonyl group | -52.5
C#CCCC(S)CC=O + O (water) ⇌ C#CCCC(S)CC(O)O: hydration of the carbonyl group | -28.0
CC(=O)Nc1ccc(C(N)=O)c(C(F)(F)F)c1 + ClCl (chlorine) ⇌ NC(=O)c1ccc(NC(=O)CCl)cc1C(F)(F)F + Cl (hydrogen chloride): chlorination of a saturated carbon | -111.6
CC(=O)Nc1ccc(C(N)=O)c(C(F)(F)F)c1 + O (water) ⇌ CC(=O)O (acetic acid) + NC(=O)c1ccc(N)cc1C(F)(F)F: hydrolysis of the C(=O)-N bond | 1.8
CC(=O)Nc1ccc(C(N)=O)c(C(F)(F)F)c1 + O[N+](=O)[O-] (nitric acid) ⇌ CC(=O)Nc1cc(C(F)(F)F)c(C(N)=O)cc1[N+](=O)[O-] + O (water): nitration of the aromatic ring with nitric acid | -117.1
CC(=O)Nc1ccc(C(N)=O)c(C(F)(F)F)c1 + O (water) ⇌ CC(=O)Nc1ccc(C(=O)O)c(C(F)(F)F)c1 + N (ammonia): hydrolysis of the C(=O)-N bond | 8.3